Calculated proton affinities (gas phase, 298.15 K, machine-learned potential, ±2 kJ/mol)

**CC(=O)C1CCC(O)C1**

ion formed: atom, proton affinity (kJ/mol)
CC(=[OH+])C1CCC(O)C1: O, 903

**CC(C)C1C(=O)OCC1C1CC1**

CC(C)C1C(=[OH+])OCC1C1CC1: O, 861

**NCc1cccc(C=Nc2ccccc2)c1**

NCc1cccc(C=[NH+]c2ccccc2)c1: N, 969
[NH3+]Cc1cccc(C=Nc2ccccc2)c1: N, 927

**OCSCC(F)(F)F**

OC[SH+]CC(F)(F)F: S, 774
[OH2+]CSCC(F)(F)F: O, 771

**BCC(=O)O**

BCC(O)=[OH+]: O, 799

**N#CNNc1c(N)nsc1C(=O)O**

N#CNNc1c(N)[nH+]sc1C(=O)O: N, 893
N#CNNc1c([NH3+])nsc1C(=O)O: N, 862
[NH+]#CNNc1c(N)nsc1C(=O)O: N, 826
N#CN[NH2+]c1c(N)nsc1C(=O)O: N, 824
N#CNNc1c(N)nsc1C(O)=[OH+]: O, 820
N#CNNc1c(N)nsc1C(=O)[OH2+]: O, 742

**O=C1C=CCC(C(F)(F)F)C1**

[OH+]=C1C=CCC(C(F)(F)F)C1: O, 831

**C(#CC1CCNC1)c1ccccn1**

C(#CC1CC[NH2+]C1)c1ccccn1: N, 986
C(#CC1CCNC1)c1cccc[nH+]1: N, 962

**CCC(=O)Nc1cccc(C(=O)OC)c1**

CCC(=[OH+])Nc1cccc(C(=O)OC)c1: O, 887
CCC(=O)Nc1cccc(C(=[OH+])OC)c1: O, 870
CCC(=O)Nc1cccc(C(=O)[OH+]C)c1: O, 779

**Cc1cc(C(N)=O)oc1Cc1ccccc1**

Cc1cc(C(N)=[OH+])oc1Cc1ccccc1: O, 913

**C=CC(CC#N)NC=CCl**

C=CC(CC#N)[NH2+]C=CCl: N, 872
C=CC(CC#[NH+])NC=CCl: N, 801